**Calculated proton affinities of CSCC(=O)c1cccc(C#N)c1 (gas phase, 298.15 K, machine-learned potential, ±2 kJ/mol)**

ion formed: atom | proton affinity (kJ/mol)
- CSCC(=[OH+])c1cccc(C#N)c1: O | 848
- C[SH+]CC(=O)c1cccc(C#N)c1: S | 835
- CSCC(=O)c1cccc(C#[NH+])c1: N | 811